Isomers (calculated, isolated molecules, 298.15 K):

C9H14F3NO2 (±0.2 kcal/mol):

isomer	ΔH relative to the lowest isomer listed (kcal/mol)
C=C[C@@H](OC/C=C\OC(F)(F)F)N(C)C	0.0
C=C[C@@H](OC/C=C/OC(F)(F)F)N(C)C	0.8

C9H7F3N6 (±0.8 kcal/mol):

isomer	ΔH relative to the lowest isomer listed (kcal/mol)
FC(F)(F)[C@@H](Nc1ncncn1)c1cnccn1	0.0
C[C@@H](c1cnnc(C(F)(F)F)n1)c1nccnn1	58.4

C16H18N2O4S (±1 kcal/mol):

isomer	ΔH relative to the lowest isomer listed (kcal/mol)
CN[C@@](O)(CCO)c1c(C=O)cccc1C(=O)Nc1cccs1	0.0
C[C@@H](C(=O)c1ccc[nH]1)S(=O)(=O)c1oncc1C#CC(C)(C)C	68.6

C10H11NO4 (±0.7 kcal/mol):

isomer	ΔH relative to the lowest isomer listed (kcal/mol)
CC(=O)Nc1cccc(C(=O)OCO)c1	0.0
COC(=O)CC(=O)Nc1cccc(O)c1	4.2
CC(=O)Oc1cc(N)cc(OC(C)=O)c1	7.0
COC(=O)[C@@H](O)NC(=O)c1ccccc1	9.6
COC(=O)c1cc(/C=N/O)ccc1CO	53.6

C17H24O4S (±0.3 kcal/mol):

isomer	ΔH relative to the lowest isomer listed (kcal/mol)
COC(=O)c1cc(CCCC[C@@H]2CCC[C@H]2C(=O)OC)cs1	0.0
COC(=O)c1cc(CCCC[C@@H]2CCC[C@@H]2C(=O)OC)cs1	1.8

C7H11ClO2 (±0.2 kcal/mol):

isomer	ΔH relative to the lowest isomer listed (kcal/mol)
O=C(O)C[C@@H]1CC[C@H](Cl)C1	0.0
O=C(O)C[C@@H]1CC[C@@H](Cl)C1	0.2